## Reaction energies (computed, gas phase, 298.15 K, machine-learned potential, ±0.8 kcal/mol)

| reaction | ΔH (kcal/mol) | Gibbs energy of reaction (kcal/mol) |
| --- | --- | --- |
| FC(F)(F)NC(=S)Nc1ccc(Cl)cc1 + ClCl (chlorine) -> FC(F)(F)NC(=S)Nc1ccc(Cl)cc1Cl + Cl (hydrogen chloride) | -28.8 | -27.9 |
| FC(F)(F)NC(=S)Nc1ccc(Cl)cc1 + O[N+](=O)[O-] (nitric acid) -> O=[N+]([O-])c1cc(NC(=S)NC(F)(F)F)ccc1Cl + O (water) | -22.1 | -20.6 |
| FC(F)(F)NC(=S)Nc1ccc(Cl)cc1 + ClCl (chlorine) -> FC(F)(F)NC(=S)Nc1ccc(Cl)c(Cl)c1 + Cl (hydrogen chloride) | -26.7 | -26.0 |
| FC(F)(F)NC(=S)Nc1ccc(Cl)cc1 + O[N+](=O)[O-] (nitric acid) -> O=[N+]([O-])c1cc(Cl)ccc1NC(=S)NC(F)(F)F + O (water) | -27.7 | -25.6 |
| CC(=O)CNS(=O)(=O)c1cccc(C=O)c1 + CN (methylamine) -> CN=Cc1cccc(S(=O)(=O)NCC(C)=O)c1 + O (water) | -5.0 | -4.0 |
| CC(=O)CNS(=O)(=O)c1cccc(C=O)c1 + O (water) -> CC(=O)CNS(=O)(=O)c1cccc(C(O)O)c1 | -3.0 | 8.0 |
| CC(=O)CNS(=O)(=O)c1cccc(C=O)c1 + C (methane) -> CC (ethane) + O=CCNS(=O)(=O)c1cccc(C=O)c1 | 11.3 | 10.7 |
| CC(=O)CNS(=O)(=O)c1cccc(C=O)c1 + O[N+](=O)[O-] (nitric acid) -> CC(=O)CNS(=O)(=O)c1ccc([N+](=O)[O-])c(C=O)c1 + O (water) | -22.6 | -21.2 |
| COCc1cccc(C)c1 + ClCl (chlorine) -> COCc1cccc(C)c1Cl + Cl (hydrogen chloride) | -30.7 | -29.6 |
| COCc1cccc(C)c1 + O[N+](=O)[O-] (nitric acid) -> COCc1cccc(C)c1[N+](=O)[O-] + O (water) | -28.0 | -25.8 |
| COCc1cccc(C)c1 + ClCl (chlorine) -> COC(Cl)c1cccc(C)c1 + Cl (hydrogen chloride) | -33.6 | -32.9 |
| COCc1cccc(C)c1 + O[N+](=O)[O-] (nitric acid) -> COCc1ccc([N+](=O)[O-])c(C)c1 + O (water) | -28.9 | -26.7 |
| FC1CC1c1ccncc1 + ClCl (chlorine) -> FC1CC1(Cl)c1ccncc1 + Cl (hydrogen chloride) | -26.7 | -25.9 |
| FC1CC1c1ccncc1 + ClCl (chlorine) -> FC1C(Cl)C1c1ccncc1 + Cl (hydrogen chloride) | -26.1 | -25.5 |
| FC1CC1c1ccncc1 + [H][H] (hydrogen) -> CC(CF)c1ccncc1 | -38.3 | -30.3 |
| FC1CC1c1ccncc1 + [H][H] (hydrogen) -> FCCCc1ccncc1 | -38.2 | -30.2 |
| NN1CCC(Cc2ccccc2)CC1=O + C (methane) -> CC1CCN(N)C(=O)C1 + Cc1ccccc1 (toluene) | 3.3 | 0.1 |
| NN1CCC(Cc2ccccc2)CC1=O + O[N+](=O)[O-] (nitric acid) -> NN1CCC(Cc2cccc([N+](=O)[O-])c2)CC1=O + O (water) | -30.5 | -28.7 |
| NN1CCC(Cc2ccccc2)CC1=O + O[N+](=O)[O-] (nitric acid) -> NN1CCC(Cc2ccccc2[N+](=O)[O-])CC1=O + O (water) | -27.9 | -25.5 |
| NN1CCC(Cc2ccccc2)CC1=O + ClCl (chlorine) -> NN1CCC(Cc2ccc(Cl)cc2)CC1=O + Cl (hydrogen chloride) | -29.3 | -28.6 |
| c1ccc(C2CCCC(c3ccccc3)N2)cc1 + ClCl (chlorine) -> Clc1cccc(C2CCCC(c3ccccc3)N2)c1 + Cl (hydrogen chloride) | -29.8 | -29.0 |
| c1ccc(C2CCCC(c3ccccc3)N2)cc1 + ClCl (chlorine) -> ClC1CCC(c2ccccc2)NC1c1ccccc1 + Cl (hydrogen chloride) | -31.4 | -30.7 |
| c1ccc(C2CCCC(c3ccccc3)N2)cc1 + ClCl (chlorine) -> ClC1CC(c2ccccc2)NC(c2ccccc2)C1 + Cl (hydrogen chloride) | -31.8 | -31.3 |
| c1ccc(C2CCCC(c3ccccc3)N2)cc1 + O[N+](=O)[O-] (nitric acid) -> O=[N+]([O-])c1ccccc1C1CCCC(c2ccccc2)N1 + O (water) | -24.1 | -21.7 |
| CC(=NO)Oc1ccccc1 + ClCl (chlorine) -> CC(=NO)Oc1ccccc1Cl + Cl (hydrogen chloride) | -28.5 | -27.9 |
| CC(=NO)Oc1ccccc1 + O[N+](=O)[O-] (nitric acid) -> CC(=NO)Oc1cccc([N+](=O)[O-])c1 + O (water) | -30.1 | -28.5 |
| CC(=NO)Oc1ccccc1 + C (methane) -> CC (ethane) + ON=COc1ccccc1 | 8.4 | 8.1 |
| CC(=NO)Oc1ccccc1 + ClCl (chlorine) -> CC(=NO)Oc1ccc(Cl)cc1 + Cl (hydrogen chloride) | -29.0 | -28.5 |
| OCc1ccc(C2CC2)s1 + O[N+](=O)[O-] (nitric acid) -> O=[N+]([O-])c1cc(CO)sc1C1CC1 + O (water) | -29.4 | -27.8 |
| OCc1ccc(C2CC2)s1 + O[N+](=O)[O-] (nitric acid) -> O=[N+]([O-])c1cc(C2CC2)sc1CO + O (water) | -31.0 | -28.7 |
| OCc1ccc(C2CC2)s1 + [H][H] (hydrogen) -> CCCc1ccc(CO)s1 | -36.3 | -28.7 |
| OCc1ccc(C2CC2)s1 -> O=Cc1ccc(C2CC2)s1 + [H][H] (hydrogen) | 12.8 | 4.7 |